Conformers, computed (isolated molecules, atoms numbered as in the SMILES, hydrogens last, ±0.1 kcal/mol):

**CC(=O)N[C@@]12c3c[nH]c(CCO)c3[C@@H]1C[C@@H]2C(C)=O**

conformer: shape, ΔE (kcal/mol)
1: C1-C2-N4-C5 176°; C2-N4-C5-C6 -160°; N8-C9-C10-C11 53°; C9-C10-C11-O12 -66°; C10-C11-O12-H30 180°; hydrogen bond N8-H···O12 2.17 Å, 0.00
2: C1-C2-N4-C5 -176°; C2-N4-C5-C6 -162°; N8-C9-C10-C11 54°; C9-C10-C11-O12 -67°; C10-C11-O12-H30 -180°; hydrogen bond N8-H···O12 2.19 Å, 0.75
3: C1-C2-N4-C5 -178°; C2-N4-C5-C6 -161°; N8-C9-C10-C11 150°; C9-C10-C11-O12 -62°; C10-C11-O12-H30 59°, 2.01
4: C1-C2-N4-C5 -177°; C2-N4-C5-C6 99°; N8-C9-C10-C11 54°; C9-C10-C11-O12 -66°; C10-C11-O12-H30 -180°; hydrogen bond N8-H···O12 2.19 Å, 2.54
5: C1-C2-N4-C5 -178°; C2-N4-C5-C6 103°; N8-C9-C10-C11 53°; C9-C10-C11-O12 -66°; C10-C11-O12-H30 -180°; hydrogen bond N8-H···O12 2.18 Å, 2.55

**CC(=O)N[C@@]12c3c[nH]c(CCO)c3[C@@H]1C[C@H]2C(C)=O**

1: C1-C2-N4-C5 -170°; C2-N4-C5-C6 -164°; N8-C9-C10-C11 53°; C9-C10-C11-O12 -67°; C10-C11-O12-H30 180°; hydrogen bond N8-H···O12 2.18 Å, 0.00
2: C1-C2-N4-C5 -171°; C2-N4-C5-C6 -164°; N8-C9-C10-C11 45°; C9-C10-C11-O12 -65°; C10-C11-O12-H30 -74°; hydrogen bond N8-H···O12 2.16 Å, 0.36
3: C1-C2-N4-C5 169°; C2-N4-C5-C6 80°; N8-C9-C10-C11 55°; C9-C10-C11-O12 -67°; C10-C11-O12-H30 178°; hydrogen bond N8-H···O12 2.20 Å, 1.00
4: C1-C2-N4-C5 -171°; C2-N4-C5-C6 -164°; N8-C9-C10-C11 151°; C9-C10-C11-O12 -62°; C10-C11-O12-H30 58°, 1.04
5: C1-C2-N4-C5 -170°; C2-N4-C5-C6 -164°; N8-C9-C10-C11 103°; C9-C10-C11-O12 -179°; C10-C11-O12-H30 -177°, 2.79

**CC(=O)N[C@@H]1[C@@H](B(O)O)NCN1C#Cc1nnsn1**

1: C1-C2-N4-C5 -170°; C2-N4-C5-C6 -94°; C5-C6-B7-O8 155°; C6-B7-O8-H26 0°; C6-B7-O9-H27 2°; hydrogen bond O9-H···O3 1.75 Å, 0.00
2: C1-C2-N4-C5 -170°; C2-N4-C5-C6 -94°; C5-C6-B7-O8 -25°; C6-B7-O8-H26 2°; C6-B7-O9-H27 0°; hydrogen bond O8-H···O3 1.76 Å, 0.02
3: C1-C2-N4-C5 -171°; C2-N4-C5-C6 -94°; C5-C6-B7-O8 154°; C6-B7-O8-H26 0°; C6-B7-O9-H27 2°; hydrogen bond O9-H···O3 1.75 Å, 0.03
4: C1-C2-N4-C5 -177°; C2-N4-C5-C6 -71°; C5-C6-B7-O8 -123°; C6-B7-O8-H26 176°; C6-B7-O9-H27 -179°, 4.97
5: C1-C2-N4-C5 -176°; C2-N4-C5-C6 -72°; C5-C6-B7-O8 -122°; C6-B7-O8-H26 176°; C6-B7-O9-H27 -178°, 5.02

**CC(=O)N[C@@H]1[C@H](B(O)O)NCN1C#Cc1nnsn1**

1: C1-C2-N4-C5 -169°; C2-N4-C5-C6 -97°; C5-C6-B7-O8 -149°; C6-B7-O8-H26 -1°; C6-B7-O9-H27 -8°; hydrogen bond O9-H···O3 1.82 Å, 0.00
2: C1-C2-N4-C5 171°; C2-N4-C5-C6 36°; C5-C6-B7-O8 40°; C6-B7-O8-H26 176°; C6-B7-O9-H27 179°, 4.64
3: C1-C2-N4-C5 160°; C2-N4-C5-C6 70°; C5-C6-B7-O8 -113°; C6-B7-O8-H26 180°; C6-B7-O9-H27 -178°; hydrogen bond N10-H···O3 2.14 Å, 5.21
4: C1-C2-N4-C5 -171°; C2-N4-C5-C6 -119°; C5-C6-B7-O8 -96°; C6-B7-O8-H26 -180°; C6-B7-O9-H27 -175°, 6.56
5: C1-C2-N4-C5 -162°; C2-N4-C5-C6 -151°; C5-C6-B7-O8 139°; C6-B7-O8-H26 176°; C6-B7-O9-H27 -174°; hydrogen bond N4-H···O9 2.28 Å, 7.24

**CC(=O)N[C@@H]1[C@H](Br)C[C@@]1(/N=C/n1ncnn1)B(O)O**

1: C1-C2-N4-C5 -170°; C2-N4-C5-C6 -176°; C8-C9-N10-C11 52°; N10-C11-N12-N13 -1°; C8-C9-B17-O18 131°; hydrogen bond O18-H···O3 1.75 Å, 0.00
2: C1-C2-N4-C5 -169°; C2-N4-C5-C6 -178°; C8-C9-N10-C11 51°; N10-C11-N12-N13 -179°; C8-C9-B17-O18 132°; hydrogen bond O18-H···O3 1.74 Å, 0.45
3: C1-C2-N4-C5 177°; C2-N4-C5-C6 -82°; C8-C9-N10-C11 22°; N10-C11-N12-N13 -178°; C8-C9-B17-O18 -158°; hydrogen bond O18-H···N10 2.29 Å, 4.99

**CC(=O)N[C@@H]1[C@@H](Br)CCC[C@H]1N[C@@H]1CCCCS1**

1: C1-C2-N4-C5 174°; C2-N4-C5-C6 -143°; C10-C11-N12-C13 -134°; C11-N12-C13-C14 -162°; N4 on C5 equatorial; Br7 on C6 equatorial; N12 on C11 equatorial; N12 on C13 equatorial; hydrogen bond N12-H···O3 2.17 Å, 0.00
2: C1-C2-N4-C5 176°; C2-N4-C5-C6 -143°; C10-C11-N12-C13 -111°; C11-N12-C13-C14 64°; hydrogen bond N12-H···O3 2.12 Å, 3.35
3: C1-C2-N4-C5 180°; C2-N4-C5-C6 -145°; C10-C11-N12-C13 -108°; C11-N12-C13-C14 70°; hydrogen bond N12-H···O3 2.08 Å, 5.03
4: C1-C2-N4-C5 179°; C2-N4-C5-C6 69°; C10-C11-N12-C13 59°; C11-N12-C13-C14 -164°, 5.36
5: C1-C2-N4-C5 -178°; C2-N4-C5-C6 63°; C10-C11-N12-C13 42°; C11-N12-C13-C14 55°; N4 on C5 equatorial; Br7 on C6 equatorial; N12 on C11 equatorial; N12 on C13 equatorial, 5.71